Vibrations of COC(=O)[C@@H]1C(=O)NC(=O)[C@@H]1c1ccco1, C10H9NO5 (computed, isolated molecules, harmonic):

Vibrational wavenumbers, cm⁻¹: 33, 37, 43, 78, 107, 129, 148, 157, 183, 232, 258, 299, 334, 356, 454, 518, 569, 604, 608, 638, 658, 681, 696, 753, 765, 791, 824, 852, 884, 885, 904, 932, 954, 984, 1023, 1034, 1064, 1107, 1163, 1185, 1189, 1208, 1208, 1220, 1235, 1268, 1290, 1344, 1362, 1379, 1382, 1434, 1479, 1497, 1505, 1544, 1643, 1790, 1814, 1855, 3058, 3069, 3144, 3155, 3188, 3262, 3274, 3294, 3626
Zero-point energy: 488 kJ/mol
Entropy at 298.15 K (vibrations below 60 cm^-1 counted as 60): 500.1 J/(mol K)
Rotational constants (GHz): 0.769, 0.526, 0.373